Geometry, calculated (gas phase, Å, at the energy minimum):

28
C8H16N2OS
H 1.413 -2.500 1.254
H 0.269 1.090 1.320
H 0.530 -1.142 1.935
S -1.054 2.581 0.023
H 1.840 0.443 -1.761
C 1.135 -1.460 1.086
C -1.477 3.131 1.679
H -1.605 -1.634 0.676
N -1.386 0.257 -2.744
H -2.281 2.511 2.073
H 0.709 -1.906 -2.313
H -0.798 -3.109 0.174
H -0.589 3.080 2.305
C -0.476 0.941 0.539
C 0.174 0.156 -0.609
H 1.358 1.781 -0.944
H -1.814 4.160 1.585
C 1.176 -2.037 -1.335
C -0.976 -2.069 -0.101
H -1.347 0.421 0.936
C 0.368 -1.353 -0.231
O 0.151 3.352 -0.382
H 2.041 -0.858 1.054
C -0.720 0.217 -1.798
H 2.197 -1.661 -1.373
H 1.228 -3.107 -1.132
H -1.531 -2.059 -1.038
N 1.467 0.773 -0.881
SMILES: C[S@@](=O)C[C@](N)(C#N)C(C)(C)C